Calculated geometry (gas phase, Å, at the energy minimum)

15
C4H5F3O2S
F -3.1702 -1.3340 0.0953
H 0.0626 -0.0759 1.6758
H 2.7544 1.0417 -0.1977
S 1.8076 1.8748 -2.2404
C 1.0078 0.3616 -0.1694
O -1.1430 -0.6094 0.0730
O 2.2335 0.4654 0.3828
H 0.5980 -1.4997 0.7622
F -1.6557 -2.5538 1.0253
C 0.6262 0.9561 -1.3056
F -2.2949 -0.7393 1.9719
H 1.4452 3.1038 -1.8475
C -2.0457 -1.2983 0.7830
C 0.1447 -0.5117 0.6798
H -0.3705 0.8188 -1.6884

Structure: O/C(=C\S)COC(F)(F)F

24
C7H7F2N5O2S
C -0.3263 -0.9264 -1.4596
H -0.1053 -1.5333 0.6131
C 1.7746 2.3238 0.9906
C 1.9262 -0.5195 -0.9479
N 1.8280 0.5072 0.0647
H 2.8345 -0.3472 -1.5136
C -2.8080 -2.4170 0.8569
N 1.9232 3.6651 1.3123
N 2.0239 1.8002 -0.1962
H 1.9524 -1.4719 -0.4207
C -2.6904 -1.5851 -1.5168
S -1.5882 -0.8886 -2.6329
H 1.3777 3.8808 2.1362
C -0.7258 -1.4427 -0.2639
H -3.7099 -1.7774 -1.8014
F -2.1775 -3.5557 1.2585
N 1.4509 1.4026 1.9287
O 1.4485 4.4990 0.2697
O 0.8817 -0.4582 -1.8754
F -4.0789 -2.7545 0.5260
C -2.1016 -1.8270 -0.3154
H -2.8508 -1.7517 1.7188
H 2.2471 4.9278 -0.0469
N 1.4941 0.2496 1.3151

Structure: ONc1nnn(COc2cc(C(F)F)cs2)n1

24
C8H12O3S
H 3.7879 2.4433 -0.6376
C 3.4572 2.1186 0.3417
H 1.9137 -1.4489 0.0753
H -0.3462 -2.6605 0.2776
H 4.3037 1.9725 1.0070
H -2.6760 -2.5931 -0.0372
O -0.3041 0.6224 0.5324
H 1.4811 -1.5718 1.7870
C -2.1692 -1.6537 0.1524
H -1.6583 1.2837 -1.7821
O 2.4568 0.7554 2.3473
C -0.8366 -1.6955 0.3149
C 2.2868 0.3185 1.2400
H -1.3050 -0.3971 -2.2463
H -3.9644 -0.6561 0.6967
S -3.6016 -0.1220 -1.5538
C 0.0478 -0.5387 0.5789
H -2.2574 0.6353 -3.3265
H -2.5607 0.4277 0.5479
C -3.0478 -0.4523 0.1441
C 1.4841 -0.9112 0.9211
C -2.0430 0.4016 -2.2864
O 2.7740 0.8782 0.1256
H 2.7771 2.8439 0.7801

Structure: COC(=O)CC(=O)/C=C\CSC